## Computed electron affinities of radicals (isolated molecules, 298.15 K, machine-learned potential, ±2 kJ/mol)

radical	anion	electron affinity (kJ/mol)
[NH]CC=CC=CN	[NH-]CC=CC=CN	83
[NH]C=CC=CCN	[NH-]C=CC=CCN	144
Cc1cccc(C[CH]C(=O)O)c1	Cc1cccc(C[CH-]C(=O)O)c1	183
N#CCC(=O)N[CH]C(N)=O	N#CCC(=O)N[CH-]C(N)=O	189
N#C[C]1COCSC1	N#C[C-]1COCSC1	195
CCc1ccc(C[O])s1	CCc1ccc(C[O-])s1	212
[CH2]C(=O)C=CC(C)OC=C	C=COC(C)C=CC([CH2-])=O	219
CNc1cc(CC[O])ncc1OCC(F)(OC)C(=O)OC	CNc1cc(CC[O-])ncc1OCC(F)(OC)C(=O)OC	231
C[N]c1cc(CCO)ncc1OCC(F)(OC)C(=O)OC	C[N-]c1cc(CCO)ncc1OCC(F)(OC)C(=O)OC	256
FC1=C[N]C(F)=N1	Fc1c[n-]c(F)n1	276
c1ccc(C2=Nc3ccc(C4CC4)cc3[N]2)cc1	c1ccc(-c2nc3ccc(C4CC4)cc3[n-]2)cc1	297
N#C[CH]C(=O)NCC(N)=O	N#C[CH-]C(=O)NCC(N)=O	298
Cc1cccc(CCC([O])=O)c1	Cc1cccc(CCC(=O)[O-])c1	339
N#CCC(=O)NCC([NH])=O	N#CCC(=O)NCC([NH-])=O	351
N#CCC(=O)[N]CC(N)=O	N#CCC(=O)[N-]CC(N)=O	374